Reaction thermochemistry, calculated (isolated molecules, 298.15 K, ±0.04 eV):

reaction: heat of reaction (eV)
C#N + COc1ccc2ccc(C)nc2c1 → COc1ccc2ccc(C#N)nc2c1 + C: -0.210
COc1cc2nc(C#N)ccc2cc1Cl + Cl → COc1ccc2ccc(C#N)nc2c1 + ClCl: 1.164
COc1cc2nc(C#N)ccc2cc1[N+](=O)[O-] + O → COc1ccc2ccc(C#N)nc2c1 + O[N+](=O)[O-]: 0.972
COc1ccc2ccc(C#N)nc2c1Cl + Cl → COc1ccc2ccc(C#N)nc2c1 + ClCl: 0.987
COc1ccc2ccc(C)cc2n1 + O=CO → COc1ccc2ccc(C(=O)O)cc2n1 + C: -0.410
COC(=O)c1ccc2ccc(OC)nc2c1 + O → COc1ccc2ccc(C(=O)O)cc2n1 + CO: 0.214
COc1ccc2cc([N+](=O)[O-])c(C(=O)O)cc2n1 + O → COc1ccc2ccc(C(=O)O)cc2n1 + O[N+](=O)[O-]: 0.991
CNC(=O)c1ccc2ccc(OC)nc2c1 + O → COc1ccc2ccc(C(=O)O)cc2n1 + CN: 0.260